Reaction enthalpies from bond strengths (calculated, isolated molecules, 298.15 K, bond dissociation enthalpies in kcal/mol, ±0.5 kcal/mol)

C=Cc1cscc1SC + O -> C=CO + CSc1ccsc1
Broken: C-C in C=Cc1cscc1SC 119.7, O-H in O 118.6
Formed: C-O in C=CO 109.7, C-H in CSc1ccsc1 115.8
ΔH = 238.3 - 225.5 = 12.8 kcal/mol

C=Cc1cscc1[N+](=O)[O-] + [H][H] -> C=C + O=[N+]([O-])c1ccsc1
Broken: C-C in C=Cc1cscc1[N+](=O)[O-] 119.2, H-H in [H][H] 104.1
Formed: C-H in C=C 110.5, C-H in O=[N+]([O-])c1ccsc1 118.2
ΔH = 223.3 - 228.7 = -5.4 kcal/mol

CC(=O)Nc1ccsc1 + Cl -> CC(=O)Cl + Nc1ccsc1
Broken: C-N in CC(=O)Nc1ccsc1 82.3, Cl-H in Cl 103.0
Formed: C-Cl in CC(=O)Cl 84.2, N-H in Nc1ccsc1 88.1
ΔH = 185.3 - 172.3 = 13.0 kcal/mol

CC(=O)Nc1cscc1-c1ccccc1 + S -> CC(=O)Nc1cscc1S + c1ccccc1
Broken: C-C in CC(=O)Nc1cscc1-c1ccccc1 121.5, S-H in S 90.9
Formed: C-S in CC(=O)Nc1cscc1S 92.6, C-H in c1ccccc1 112.6
ΔH = 212.4 - 205.2 = 7.2 kcal/mol

CC(=O)Nc1cscc1Br + S -> CS + O=CNc1cscc1Br
Broken: C-C in CC(=O)Nc1cscc1Br 89.5, S-H in S 90.9
Formed: C-S in CS 74.4, C-H in O=CNc1cscc1Br 95.2
ΔH = 180.4 - 169.6 = 10.8 kcal/mol

CC(=O)Nc1cscc1C + N -> Cc1cscc1N + CC(N)=O
Broken: C-N in CC(=O)Nc1cscc1C 112.2, N-H in N 107.2
Formed: C-N in Cc1cscc1N 104.6, N-H in CC(N)=O 111.6
ΔH = 219.4 - 216.2 = 3.2 kcal/mol